Computed electron affinities of radicals (isolated molecules, 298.15 K, ±0.03 eV):

radical	anion	electron affinity (eV)
CC1=CN=C(N)[N]1	Cc1cnc(N)[n-]1	1.789
[NH]C(=O)c1cc(C(=O)O)no1	[NH-]C(=O)c1cc(C(=O)O)no1	3.823
[CH2]S(=O)(=O)CC(=O)Nc1cccc(CO)c1	[CH2-]S(=O)(=O)CC(=O)Nc1cccc(CO)c1	2.912
CS(=O)(=O)[CH]C(=O)Nc1cccc(CO)c1	CS(=O)(=O)[CH-]C(=O)Nc1cccc(CO)c1	3.380
CS(=O)(=O)CC(=O)[N]c1cccc(CO)c1	CS(=O)(=O)CC(=O)[N-]c1cccc(CO)c1	3.467
CS(=O)(=O)CC(=O)Nc1cccc(C[O])c1	CS(=O)(=O)CC(=O)Nc1cccc(C[O-])c1	2.439